Bond dissociation enthalpy by substituent (computed, gas phase, 298.15 K, ±0.03 eV):

substituent: molecule | product | bond dissociation enthalpy (eV)
acetoxy: CC(=O)OCC#CCC#N | [CH2]OC(C)=O + [C]#CCC#N | 5.299
ethyl: CCCC#CCC#N | [CH2]CC + [C]#CCC#N | 5.492
fluoro: N#CCC#CCF | [C]#CCC#N + [CH2]F | 5.368
chloromethyl: N#CCC#CCCCl | [C]#CCC#N + [CH2]CCl | 5.429
amino: N#CCC#CCN | [C]#CCC#N + [CH2]N | 5.119

formyl: O=CCOC(=O)CCc1ccccc1 | O=C[CH]OC(=O)CCc1ccccc1 + [H] | 3.875
H: COC(=O)CCc1ccccc1 | [CH2]OC(=O)CCc1ccccc1 + [H] | 4.316
vinyl: C=CCOC(=O)CCc1ccccc1 | C=C[CH]OC(=O)CCc1ccccc1 + [H] | 3.627
amino: NCOC(=O)CCc1ccccc1 | N[CH]OC(=O)CCc1ccccc1 + [H] | 4.288
phenyl: O=C(CCc1ccccc1)OCc1ccccc1 | O=C(CCc1ccccc1)O[CH]c1ccccc1 + [H] | 3.793

methoxycarbonyl: COC(=O)N1CCC(S(C)(=O)=O)CC1=O | COC(=O)N1C[CH]C(S(C)(=O)=O)CC1=O + [H] | 4.282
bromo: CS(=O)(=O)C1CCN(Br)C(=O)C1 | CS(=O)(=O)C1[CH]CN(Br)C(=O)C1 + [H] | 4.336
phenyl: CS(=O)(=O)C1CCN(c2ccccc2)C(=O)C1 | CS(=O)(=O)C1[CH]CN(c2ccccc2)C(=O)C1 + [H] | 4.220
methylthio: CSN1CCC(S(C)(=O)=O)CC1=O | CSN1C[CH]C(S(C)(=O)=O)CC1=O + [H] | 4.273
mercapto: CS(=O)(=O)C1CCN(S)C(=O)C1 | CS(=O)(=O)C1[CH]CN(S)C(=O)C1 + [H] | 4.303